Electron affinities of radicals, calculated (isolated molecules, 298.15 K, ±3 kJ/mol)

radical	anion	electron affinity (kJ/mol)
COC(=O)c1cccc(C=CC[NH])c1	COC(=O)c1cccc(C=CC[NH-])c1	124.0
COC(=O)c1cccc(C=C[CH]C(N)=O)c1	COC(=O)c1cccc(C=C[CH-]C(N)=O)c1	191.2
[CH2]C(=O)Nc1cccc(C=CCOC)c1	[CH2-]C(=O)Nc1cccc(C=CCOC)c1	196.7
COC(=O)c1cccc(C=CC[O])c1	COC(=O)c1cccc(C=CC[O-])c1	220.5
COC(=O)c1cccc(C=C[CH]S(C)(=O)=O)c1	COC(=O)c1cccc(C=C[CH-]S(C)(=O)=O)c1	229.7
[CH2]S(=O)(=O)CC=Cc1cccc(C(=O)OC)c1	[CH2-]S(=O)(=O)CC=Cc1cccc(C(=O)OC)c1	236.4
COCC=Cc1cccc([N]C(C)=O)c1	COCC=Cc1cccc([N-]C(C)=O)c1	270.1
COC(=O)c1cccc(C=CCC([NH])=O)c1	COC(=O)c1cccc(C=CCC([NH-])=O)c1	310.5
COCC=Cc1cccc(C([O])=O)c1	COCC=Cc1cccc(C(=O)[O-])c1	357.7